Computed bond lengths and angles of C=C(C)[C@@H](B(O)O)c1ccccc1 (gas phase, atoms numbered as in the SMILES, hydrogens last):

| bond | length (Å) |
| --- | --- |
| C1=C2 | 1.337 |
| C2-C3 | 1.500 |
| C2-C4 | 1.514 |
| C4-B5 | 1.603 |
| B5-O6 | 1.358 |
| B5-O7 | 1.358 |
| C4-C8 | 1.512 |
| C8:C9 | 1.398 |
| C9:C10 | 1.392 |
| C10:C11 | 1.390 |
| C11:C12 | 1.391 |
| C12:C13 | 1.390 |
| C13:C8 | 1.397 |
| C1-H14 | 1.081 |
| C1-H15 | 1.082 |
| C3-H16 | 1.090 |
| C3-H17 | 1.092 |
| C3-H18 | 1.088 |
| C4-H19 | 1.097 |
| O6-H20 | 0.959 |
| O7-H21 | 0.961 |
| C9-H22 | 1.083 |
| C10-H23 | 1.081 |
| C11-H24 | 1.081 |
| C12-H25 | 1.081 |
| C13-H26 | 1.083 |

| angle | value (degrees) |
| --- | --- |
| C1-C2-C3 | 121.5 |
| C1-C2-C4 | 120.9 |
| C3-C2-C4 | 117.6 |
| C2-C4-B5 | 110.6 |
| C2-C4-C8 | 113.6 |
| B5-C4-C8 | 114.8 |
| C4-B5-O6 | 123.1 |
| C4-B5-O7 | 120.5 |
| O6-B5-O7 | 116.3 |
| C4-C8-C9 | 122.0 |
| C4-C8-C13 | 119.9 |
| C9-C8-C13 | 118.1 |
| C8-C9-C10 | 121.0 |
| C9-C10-C11 | 120.2 |